Conformers, calculated (gas phase, atoms numbered as in the SMILES, hydrogens last, ±0.004 eV)

C[Si](C)(C)N(C(=O)c1ncn[nH]1)[C@H]1CCNC1

| conformer | shape | energy above the lowest (eV) |
| --- | --- | --- |
| 1 | C1-Si2-N5-C6 -100°; Si2-N5-C6-O7 -158°; N5-C6-C8-N9 19°; Si2-N5-C13-C14 98°; hydrogen bond N16-H···O7 2.28 Å | 0.000 |
| 2 | C1-Si2-N5-C6 -53°; Si2-N5-C6-O7 -6°; N5-C6-C8-N9 -9°; Si2-N5-C13-C14 -71° | 0.037 |
| 3 | C1-Si2-N5-C6 30°; Si2-N5-C6-O7 -155°; N5-C6-C8-N9 18°; Si2-N5-C13-C14 106° | 0.058 |
| 4 | C1-Si2-N5-C6 -173°; Si2-N5-C6-O7 -4°; N5-C6-C8-N9 -6°; Si2-N5-C13-C14 -62° | 0.071 |
| 5 | C1-Si2-N5-C6 -65°; Si2-N5-C6-O7 0°; N5-C6-C8-N9 -1°; Si2-N5-C13-C14 120° | 0.119 |

C[Si](C)(C)N(C(=O)c1nnn[nH]1)C1CCCC1

| conformer | shape | energy above the lowest (eV) |
| --- | --- | --- |
| 1 | C1-Si2-N5-C6 33°; Si2-N5-C6-O7 -161°; N5-C6-C8-N9 21°; Si2-N5-C13-C14 -135° | 0.000 |
| 2 | C1-Si2-N5-C6 -53°; Si2-N5-C6-O7 -5°; N5-C6-C8-N9 -7°; Si2-N5-C13-C14 -66° | 0.013 |
| 3 | C1-Si2-N5-C6 -178°; Si2-N5-C6-O7 -3°; N5-C6-C8-N9 -4°; Si2-N5-C13-C14 -109° | 0.050 |
| 4 | C1-Si2-N5-C6 -136°; Si2-N5-C6-O7 154°; N5-C6-C8-N9 -24°; Si2-N5-C13-C14 -76° | 0.082 |

C[Si](C)(C)N([C@H]1SCC[C@H]2CNCC[C@H]21)S(=O)(=O)c1ccccn1

| conformer | shape | energy above the lowest (eV) |
| --- | --- | --- |
| 1 | C1-Si2-N5-C6 -16°; Si2-N5-C6-S7 145°; Si2-N5-S16-O17 10°; N5-S16-C19-C20 -143° | 0.000 |
| 2 | C1-Si2-N5-C6 100°; Si2-N5-C6-S7 146°; Si2-N5-S16-O17 9°; N5-S16-C19-C20 -143° | 0.042 |
| 3 | C1-Si2-N5-C6 60°; Si2-N5-C6-S7 123°; Si2-N5-S16-O17 34°; N5-S16-C19-C20 -136° | 0.050 |
| 4 | C1-Si2-N5-C6 89°; Si2-N5-C6-S7 -32°; Si2-N5-S16-O17 27°; N5-S16-C19-C20 132° | 0.060 |
| 5 | C1-Si2-N5-C6 -128°; Si2-N5-C6-S7 -43°; Si2-N5-S16-O17 -138°; N5-S16-C19-C20 139° | 0.125 |